# Electron affinities of radicals, computed (gas phase, 298.15 K, machine-learned potential, ±0.02 eV)

radical: anion, electron affinity (eV)
CN(C[S])C(=O)CF: CN(C[S-])C(=O)CF, 2.744
CN(CS)C(=O)[CH]F: CN(CS)C(=O)[CH-]F, 1.822
COCN(C)C(=O)[CH]N: COCN(C)C(=O)[CH-]N, 1.088
COCN(C)C(=O)C[NH]: COCN(C)C(=O)C[NH-], 1.336
COCN(C)C(=O)[CH]O: COCN(C)C(=O)[CH-]O, 1.249
COCN(C)C(=O)C[O]: COCN(C)C(=O)C[O-], 2.581